Calculated electron affinities of radicals (isolated molecules, 298.15 K, machine-learned potential, ±0.02 eV):

radical: anion; electron affinity (eV)
- O=C[CH]C(CC1CCC1)c1ccco1: O=C[CH-]C(CC1CCC1)c1ccco1; 2.037
- O=C[CH]C(CC1CC1)c1cccs1: O=C[CH-]C(CC1CC1)c1cccs1; 2.051
- O=C[CH]C(CC1CC1)C(F)F: O=C[CH-]C(CC1CC1)C(F)F; 2.240
- O=C[CH]C(CC1CCC1)c1ccncc1: O=C[CH-]C(CC1CCC1)c1ccncc1; 2.269
- O=CCC(C[CH]C(=O)O)B(O)O: O=CCC(C[CH-]C(=O)O)B(O)O; 2.461
- O=C[CH]C(CCO)B(O)O: O=C[CH-]C(CCO)B(O)O; 2.535
- O=C[CH]C(CCC(=O)O)B(O)O: O=C[CH-]C(CCC(=O)O)B(O)O; 2.550
- O=C[CH]C(CC=O)[N+](=O)[O-]: O=C[CH-]C(CC=O)[N+](=O)[O-]; 2.736
- O=C[CH]C(CC(F)(F)F)c1ccc([N+](=O)[O-])cc1: O=C[CH-]C(CC(F)(F)F)c1ccc([N+](=O)[O-])cc1; 2.821
- [O]B(O)C(CC=O)CCC(=O)O: O=CCC(CCC(=O)O)B([O-])O; 3.531
- [O]B(O)C(CC=O)CCO: O=CCC(CCO)B([O-])O; 3.677
- [O]C(=O)CCC(CC=O)B(O)O: O=CCC(CCC(=O)[O-])B(O)O; 4.237